**Calculated deprotonation enthalpies (isolated molecules, 298.15 K, from a machine-learned potential, ±0.02 eV)**

CC(=O)NCC=CP(C)(C)=O

ion formed	atom	deprotonation enthalpy (eV)
CC(=O)[N-]CC=CP(C)(C)=O	N	15.321
[CH2-]C(=O)NCC=CP(C)(C)=O	C	16.040

CC(=O)NCC=CS(C)(=O)=O

ion formed	atom	deprotonation enthalpy (eV)
CC(=O)[N-]CC=CS(C)(=O)=O	N	15.008
[CH2-]S(=O)(=O)C=CCNC(C)=O	C	15.465
[CH2-]C(=O)NCC=CS(C)(=O)=O	C	15.819